## Computed bond lengths and angles (isolated molecules, atoms numbered as in the SMILES, hydrogens last)

### CCCOC(=O)[C@@H](N)[N+](=O)[O-]

| bond | length (Å) |
| --- | --- |
| C1-C2 | 1.522 |
| C2-C3 | 1.513 |
| C3-O4 | 1.449 |
| O4-C5 | 1.324 |
| C5=O6 | 1.203 |
| C5-C7 | 1.521 |
| C7-N8 | 1.403 |
| C7-N9 | 1.556 |
| N9=O10 | 1.220 |
| N9-O11 | 1.215 |

| angle | value (degrees) |
| --- | --- |
| C1-C2-C3 | 112.9 |
| C2-C3-O4 | 111.0 |
| C3-O4-C5 | 115.5 |
| O4-C5-O6 | 126.6 |
| O4-C5-C7 | 111.7 |
| O6-C5-C7 | 121.7 |
| C5-C7-N8 | 109.9 |
| C5-C7-N9 | 105.3 |
| N8-C7-N9 | 114.1 |
| C7-N9-O10 | 116.2 |
| C7-N9-O11 | 117.5 |
| O10-N9-O11 | 126.2 |

### CP(C)[C@@H](Br)[C@@H]1CCCOC1

| bond | length (Å) |
| --- | --- |
| C1-P2 | 1.830 |
| P2-C3 | 1.829 |
| P2-C4 | 1.851 |
| C4-Br5 | 1.983 |
| C4-C6 | 1.530 |
| C6-C7 | 1.529 |
| C7-C8 | 1.524 |
| C8-C9 | 1.515 |
| C9-O10 | 1.416 |
| O10-C11 | 1.412 |
| C11-C6 | 1.534 |

| angle | value (degrees) |
| --- | --- |
| C1-P2-C3 | 100.7 |
| C1-P2-C4 | 101.6 |
| C3-P2-C4 | 101.5 |
| P2-C4-Br5 | 113.7 |
| P2-C4-C6 | 114.2 |
| Br5-C4-C6 | 109.0 |
| C4-C6-C7 | 112.2 |
| C4-C6-C11 | 110.7 |
| C7-C6-C11 | 108.6 |
| C6-C7-C8 | 110.9 |
| C7-C8-C9 | 110.0 |
| C8-C9-O10 | 110.8 |
| C9-O10-C11 | 112.0 |
| O10-C11-C6 | 111.8 |

### COc1ccc(C2=C[C@@H]2C2CCC2)cc1

| bond | length (Å) |
| --- | --- |
| C1-O2 | 1.414 |
| O2-C3 | 1.357 |
| C3:C4 | 1.400 |
| C4:C5 | 1.379 |
| C5:C6 | 1.403 |
| C6-C7 | 1.440 |
| C7=C8 | 1.302 |
| C8-C9 | 1.507 |
| C9-C10 | 1.502 |
| C10-C11 | 1.549 |
| C11-C12 | 1.544 |
| C12-C13 | 1.544 |
| C6:C14 | 1.392 |
| C14:C15 | 1.393 |
| C15:C3 | 1.391 |
| C9-C7 | 1.502 |
| C13-C10 | 1.548 |

| angle | value (degrees) |
| --- | --- |
| C1-O2-C3 | 117.0 |
| O2-C3-C4 | 115.5 |
| O2-C3-C15 | 124.5 |
| C4-C3-C15 | 120.0 |
| C3-C4-C5 | 120.1 |
| C4-C5-C6 | 120.7 |
| C5-C6-C7 | 121.4 |
| C5-C6-C14 | 118.6 |
| C7-C6-C14 | 120.0 |
| C6-C7-C8 | 152.3 |
| C6-C7-C9 | 143.1 |
| C8-C7-C9 | 64.6 |
| C7-C8-C9 | 64.2 |
| C8-C9-C10 | 121.8 |

### CCO[C@@H]1OCC[C@H]1SCc1cnc(O)nn1

| bond | length (Å) |
| --- | --- |
| C1-C2 | 1.508 |
| C2-O3 | 1.423 |
| O3-C4 | 1.399 |
| C4-O5 | 1.403 |
| O5-C6 | 1.438 |
| C6-C7 | 1.531 |
| C7-C8 | 1.529 |
| C8-S9 | 1.818 |
| S9-C10 | 1.814 |
| C10-C11 | 1.493 |
| C11:C12 | 1.405 |
| C12:N13 | 1.316 |
| N13:C14 | 1.338 |
| C14-O15 | 1.333 |
| C14:N16 | 1.326 |
| N16:N17 | 1.334 |
| C8-C4 | 1.522 |
| N17:C11 | 1.325 |

| angle | value (degrees) |
| --- | --- |
| C1-C2-O3 | 107.9 |
| C2-O3-C4 | 112.8 |
| O3-C4-O5 | 112.7 |
| O3-C4-C8 | 106.8 |
| O5-C4-C8 | 105.0 |
| C4-O5-C6 | 109.2 |
| O5-C6-C7 | 106.5 |
| C6-C7-C8 | 102.6 |
| C7-C8-S9 | 113.8 |
| C7-C8-C4 | 100.4 |
| S9-C8-C4 | 108.5 |
| C8-S9-C10 | 99.1 |
| S9-C10-C11 | 112.4 |
| C10-C11-C12 | 122.3 |

### N/C=C/[C@@H]1C[C@H]1C(F)F

| bond | length (Å) |
| --- | --- |
| N1-C2 | 1.396 |
| C2=C3 | 1.336 |
| C3-C4 | 1.481 |
| C4-C5 | 1.502 |
| C5-C6 | 1.503 |
| C6-C7 | 1.489 |
| C7-F8 | 1.362 |
| C7-F9 | 1.364 |
| C6-C4 | 1.506 |

| angle | value (degrees) |
| --- | --- |
| N1-C2-C3 | 125.6 |
| C2-C3-C4 | 123.9 |
| C3-C4-C5 | 121.6 |
| C3-C4-C6 | 119.5 |
| C5-C4-C6 | 60.0 |
| C4-C5-C6 | 60.2 |
| C5-C6-C7 | 119.8 |
| C5-C6-C4 | 59.9 |
| C7-C6-C4 | 119.9 |
| C6-C7-F8 | 111.0 |
| C6-C7-F9 | 110.2 |
| F8-C7-F9 | 106.6 |

### N/C=C\[C@@H]1C[C@@H]1C(F)F

| bond | length (Å) |
| --- | --- |
| N1-C2 | 1.386 |
| C2=C3 | 1.341 |
| C3-C4 | 1.485 |
| C4-C5 | 1.498 |
| C5-C6 | 1.500 |
| C6-C7 | 1.483 |
| C7-F8 | 1.362 |
| C7-F9 | 1.368 |
| C6-C4 | 1.519 |

| angle | value (degrees) |
| --- | --- |
| N1-C2-C3 | 124.9 |
| C2-C3-C4 | 122.6 |
| C3-C4-C5 | 119.9 |
| C3-C4-C6 | 121.7 |
| C5-C4-C6 | 59.6 |
| C4-C5-C6 | 60.9 |
| C5-C6-C7 | 118.4 |
| C5-C6-C4 | 59.5 |
| C7-C6-C4 | 119.4 |
| C6-C7-F8 | 110.7 |
| C6-C7-F9 | 110.1 |
| F8-C7-F9 | 106.1 |